Calculated tautomers (gas phase, 298.15 K, ±1.9 kJ/mol)

tautomer A: tautomer B, ΔH (A to B) (kJ/mol), ΔG (A to B) (kJ/mol)
- CC(C)(C)CNC=[N+]([O-])O: CC(C)(C)CNC[N+](=O)[O-], -57.9, -57.7